## Geometry, calculated (isolated molecules, Å, at the energy minimum)

48
C15H26N2O2S3
H 1.5360 -0.2056 3.4116
H 0.9856 1.8044 4.7999
H -2.1540 0.3111 1.0980
S 1.9190 3.2688 -1.4554
H 0.7699 -1.8097 2.0576
H -1.7440 -1.8810 -1.5454
H -2.0517 -3.5765 0.4181
C 0.9097 0.6038 3.0278
C 1.4132 1.0829 -3.1632
O -0.2574 -1.7144 5.6154
S -2.6342 -0.9077 0.8224
H -0.4675 1.4995 -0.3632
H -0.7590 2.6437 -1.6577
H -0.2059 -2.6168 -2.0058
H -0.3857 0.6951 4.7559
H -0.6034 -0.1660 -4.7050
N -1.0672 0.6935 -2.2777
H 0.1529 4.2194 -2.8132
C 0.9538 -0.3587 -3.1344
H 1.6846 1.0123 -1.0592
H 2.4729 1.1547 -3.4058
H -0.1355 -1.8943 -4.3142
C -0.1696 -0.8606 -4.0018
H -0.3084 -3.7584 0.7118
H 0.1610 -0.4646 -0.1987
H -1.7937 -1.2379 3.6142
H 0.8555 1.6471 -3.9103
C -0.2117 -1.3190 2.1198
C 1.1586 1.6566 -1.7700
C -1.2083 -3.2227 1.0082
H 1.5505 1.2723 2.4523
C -0.3440 1.6585 -1.4419
O -0.0526 0.0739 2.1101
C -0.6630 -1.7094 -1.6039
C -0.0555 -2.1314 4.5022
C -0.9640 -1.7281 0.8519
H 1.6240 3.9137 -3.7687
S -1.5741 -3.5097 2.7719
C 1.2407 4.2464 -2.8077
H -2.0109 0.5552 -1.9448
H 1.7034 -1.0844 -2.8461
H 0.8276 -2.7557 4.2713
H -0.3893 2.1501 3.7452
C -0.4143 -0.5611 -2.5451
N -0.1233 -1.4318 -0.2719
C 0.2332 1.3552 4.1518
C -0.9666 -1.8831 3.3281
H 1.5626 5.2703 -2.6341

Structure: CCO[C@H]1[C@H](C=O)SC[C@]1(S)NC[C@]12C[C@H]1C[C@@H](SC)CN2

39
C12H24ClNO
H 2.1884 -0.3027 -1.8565
C 2.2795 -2.4565 -1.8594
H -0.7259 -1.0476 1.3242
H -0.4797 1.5982 -2.5404
H -2.9582 -0.1230 -3.0773
H 2.0577 -3.2837 -1.1881
C -1.2469 0.3903 -0.9393
H 0.7965 0.8638 -0.4686
C 1.9526 -1.1433 -1.1917
H 1.8345 1.1858 2.8683
H -1.8853 -0.4930 -0.8346
H 3.3357 -2.4945 -2.1225
H -2.9634 1.6275 -2.8848
C -1.0553 0.6732 -2.4280
O 0.5659 -1.1402 -0.9040
N 1.2066 -0.5840 1.8378
H 3.1101 0.0889 2.3260
H -2.1668 0.9018 -4.2713
H 1.9759 -1.7099 3.4089
H -0.8510 0.8390 2.9620
H 2.2650 1.0909 1.1504
C -0.0609 -0.1870 1.2228
H -0.4506 -0.1303 -2.8478
H 2.5240 -1.0260 -0.2687
C 0.0912 0.0394 -0.2834
H -0.0882 1.9003 1.7824
Cl -3.2718 0.0765 1.6113
C -2.3602 0.7795 -3.2064
H 0.5630 -0.7541 3.8730
H -2.8970 1.7626 -0.6705
C 1.0118 -1.3422 3.0585
H -2.4798 2.2576 1.7266
C -2.0597 1.3685 1.2628
C -0.7266 1.0182 1.8936
C -1.9189 1.5649 -0.2345
H 0.3705 -2.1985 2.8583
H 1.6896 -2.5806 -2.7658
H -1.3110 2.4653 -0.3831
C 2.1385 0.5051 2.0600

Structure: CCO[C@H]1[C@H](CC)C[C@@H](Cl)C[C@@H]1N(C)C